Calculated bond lengths and angles (gas phase, atoms numbered as in the SMILES, hydrogens last):

**CC(=O)N[SiH2]OCOC(F)(F)F**

| bond | length (Å) |
| --- | --- |
| C1-C2 | 1.504 |
| C2=O3 | 1.221 |
| C2-N4 | 1.370 |
| N4-Si5 | 1.741 |
| Si5-O6 | 1.634 |
| O6-C7 | 1.389 |
| C7-O8 | 1.427 |
| O8-C9 | 1.340 |
| C9-F10 | 1.338 |
| C9-F11 | 1.320 |
| C9-F12 | 1.339 |

| angle | value (degrees) |
| --- | --- |
| C1-C2-O3 | 123.2 |
| C1-C2-N4 | 117.3 |
| O3-C2-N4 | 119.5 |
| C2-N4-Si5 | 118.0 |
| N4-Si5-O6 | 111.7 |
| Si5-O6-C7 | 124.5 |
| O6-C7-O8 | 109.9 |
| C7-O8-C9 | 116.0 |
| O8-C9-F10 | 112.4 |
| O8-C9-F11 | 108.3 |
| O8-C9-F12 | 113.0 |
| F10-C9-F11 | 108.3 |
| F10-C9-F12 | 106.3 |
| F11-C9-F12 | 108.3 |

**CC(=O)c1cnccc1C**

| bond | length (Å) |
| --- | --- |
| C1-C2 | 1.511 |
| C2=O3 | 1.216 |
| C2-C4 | 1.493 |
| C4:C5 | 1.398 |
| C5:N6 | 1.333 |
| N6:C7 | 1.334 |
| C7:C8 | 1.388 |
| C8:C9 | 1.391 |
| C9-C10 | 1.499 |
| C9:C4 | 1.409 |

| angle | value (degrees) |
| --- | --- |
| C1-C2-O3 | 120.0 |
| C1-C2-C4 | 118.6 |
| O3-C2-C4 | 121.4 |
| C2-C4-C5 | 119.4 |
| C2-C4-C9 | 122.4 |
| C5-C4-C9 | 118.2 |
| C4-C5-N6 | 125.2 |
| C5-N6-C7 | 116.0 |
| N6-C7-C8 | 123.6 |
| C7-C8-C9 | 120.6 |
| C8-C9-C10 | 119.2 |
| C8-C9-C4 | 116.4 |
| C10-C9-C4 | 124.4 |